Enthalpies of homolysis, computed (gas phase, 298.15 K, ±0.02 eV):

**CC(C)(C)C1CC(c2ccccc2)OC1=O**

bond: radicals formed | enthalpy of homolysis (eV)
C-C: tert-butyl radical, C[C](C)C + O=C1[CH]CC(c2ccccc2)O1 | 3.562
C-H: CC(C)(C)C1C[C](c2ccccc2)OC1=O + hydrogen atom, [H] | 3.669
C-C: methyl radical, [CH3] + C[C](C)C1CC(c2ccccc2)OC1=O | 3.765
C-H: CC(C)(C)[C]1CC(c2ccccc2)OC1=O + hydrogen atom, [H] | 3.982
C-H: CC(C)(C)C1[CH]C(c2ccccc2)OC1=O + hydrogen atom, [H] | 4.279
C-C: CC(C)(C)C1C[CH]OC1=O + phenyl radical, [c]1ccccc1 | 4.405
C-H: [CH2]C(C)(C)C1CC(c2ccccc2)OC1=O + hydrogen atom, [H] | 4.423
C-H: CC(C)(C)C1CC(c2[c]cccc2)OC1=O + hydrogen atom, [H] | 4.875
C-H: CC(C)(C)C1CC(c2c[c]ccc2)OC1=O + hydrogen atom, [H] | 4.892
C-H: CC(C)(C)C1CC(c2cc[c]cc2)OC1=O + hydrogen atom, [H] | 4.900

**CC(C)c1cccc(CC(F)(F)F)c1**

C-C: methyl radical, [CH3] + C[CH]c1cccc(CC(F)(F)F)c1 | 3.327
C-H: C[C](C)c1cccc(CC(F)(F)F)c1 + hydrogen atom, [H] | 3.773
C-C: [CH2]c1cccc(C(C)C)c1 + F[C](F)F | 3.852
C-H: CC(C)c1cccc([CH]C(F)(F)F)c1 + hydrogen atom, [H] | 3.965
C-C: isopropyl radical, C[CH]C + FC(F)(F)Cc1c[c]ccc1 | 4.387
C-H: [CH2]C(C)c1cccc(CC(F)(F)F)c1 + hydrogen atom, [H] | 4.405
C-C: CC(C)c1c[c]ccc1 + [CH2]C(F)(F)F | 4.576
C-H: CC(C)c1[c]ccc(CC(F)(F)F)c1 + hydrogen atom, [H] | 4.871
C-H: CC(C)c1[c]c(CC(F)(F)F)ccc1 + hydrogen atom, [H] | 4.872
C-H: CC(C)c1c[c]cc(CC(F)(F)F)c1 + hydrogen atom, [H] | 4.887
C-H: CC(C)c1cc[c]c(CC(F)(F)F)c1 + hydrogen atom, [H] | 4.914
C-F: CC(C)c1cccc(C[C](F)F)c1 + fluorine atom, [F] | 5.538

**CCNc1cccc(C(C)C)c1**

C-N: ethyl radical, [CH2]C + CC(C)c1cccc([NH])c1 | 3.148
C-C: C[CH]c1cccc(NCC)c1 + methyl radical, [CH3] | 3.325
C-C: methyl radical, [CH3] + [CH2]Nc1cccc(C(C)C)c1 | 3.520
C-H: CCNc1cccc([C](C)C)c1 + hydrogen atom, [H] | 3.791
N-H: CC[N]c1cccc(C(C)C)c1 + hydrogen atom, [H] | 3.823
C-H: C[CH]Nc1cccc(C(C)C)c1 + hydrogen atom, [H] | 3.935
C-N: CC[NH] + CC(C)c1c[c]ccc1 | 4.345
C-C: CCNc1c[c]ccc1 + isopropyl radical, C[CH]C | 4.351
C-H: [CH2]C(C)c1cccc(NCC)c1 + hydrogen atom, [H] | 4.399
C-H: [CH2]CNc1cccc(C(C)C)c1 + hydrogen atom, [H] | 4.421
C-H: CCNc1[c]c(C(C)C)ccc1 + hydrogen atom, [H] | 4.853
C-H: CCNc1c[c]cc(C(C)C)c1 + hydrogen atom, [H] | 4.860
C-H: CCNc1[c]ccc(C(C)C)c1 + hydrogen atom, [H] | 4.898
C-H: CCNc1cc[c]c(C(C)C)c1 + hydrogen atom, [H] | 4.901

**CC(C=O)OC(F)(F)F**

C-C: C[CH]OC(F)(F)F + formyl radical, [CH]=O | 3.463
C-C: methyl radical, [CH3] + O=C[CH]OC(F)(F)F | 3.523
C-O: C[CH]C=O + [O]C(F)(F)F | 3.777
C-H: C[C](C=O)OC(F)(F)F + hydrogen atom, [H] | 3.778
C-H: CC([C]=O)OC(F)(F)F + hydrogen atom, [H] | 3.925
C-H: [CH2]C(C=O)OC(F)(F)F + hydrogen atom, [H] | 4.466
C-O: CC([O])C=O + F[C](F)F | 4.482
C-F: CC(C=O)O[C](F)F + fluorine atom, [F] | 5.557